Calculated positions (Å), relaxed positions (Å), forces (kcal/mol/Å, ±0.2) and work on the way back, half of force times distance (kcal/mol), a distorted molecule. Atoms in the order of the SMILES, hydrogens last

**CP(C)/C=C\C=C/c1ccco1**

atom x y z x0 y0 z0 Fx Fy Fz work
C1 -2.088 -0.347 3.461 -2.065 -0.330 3.443 39.2 -1.7 -35.2 0.8
P2 -1.195 0.926 2.450 -1.196 0.950 2.448 -1.7 8.4 4.1 0.1
C3 -2.573 2.159 2.288 -2.575 2.157 2.299 9.0 -18.0 28.8 0.2
C4 -1.333 0.174 0.805 -1.361 0.162 0.818 -22.7 -5.9 13.3 0.4
C5 -0.355 -0.085 -0.058 -0.359 -0.061 -0.056 35.1 15.2 -5.6 0.1
C6 1.054 0.350 0.163 1.023 0.312 0.176 -72.2 -10.1 27.3 1.5
C7 2.051 0.149 -0.644 2.072 0.106 -0.652 31.0 -25.2 -56.5 1.1
C8 2.076 -0.522 -1.933 2.123 -0.523 -1.946 35.7 -1.9 -18.3 1.0
C9 3.168 -0.720 -2.793 3.185 -0.694 -2.790 28.1 34.5 43.7 0.8
C10 2.732 -1.359 -3.933 2.691 -1.378 -3.940 -77.7 -35.8 -9.9 2.0
C11 1.341 -1.623 -3.696 1.369 -1.574 -3.716 90.6 35.8 6.5 2.1
O12 0.995 -1.080 -2.516 1.003 -1.063 -2.512 -15.1 -1.2 9.3 -0.1
H13 -2.237 0.061 4.409 -2.246 0.056 4.447 -5.1 11.2 37.6 0.7
H14 -1.438 -1.224 3.499 -1.436 -1.215 3.526 -4.3 0.3 4.7 0.1
H15 -3.007 -0.592 3.010 -3.019 -0.612 2.995 -27.8 -9.4 -11.6 0.3
H16 -2.281 2.927 1.636 -2.293 2.952 1.612 8.6 22.9 -22.9 0.5
H17 -3.465 1.687 1.936 -3.490 1.684 1.938 -14.8 -6.6 -7.0 0.2
H18 -2.780 2.621 3.256 -2.769 2.600 3.276 1.5 -3.4 0.0 0.0
H19 -2.332 -0.160 0.523 -2.360 -0.162 0.533 -0.8 0.5 0.3 0.0
H20 -0.602 -0.561 -0.995 -0.589 -0.548 -0.993 2.5 -1.1 -0.1 0.0
H21 1.248 0.819 1.101 1.232 0.811 1.113 0.8 8.4 10.9 0.0
H22 3.022 0.474 -0.373 3.041 0.459 -0.324 17.5 8.1 6.5 0.3
H23 4.221 -0.385 -2.596 4.192 -0.365 -2.601 -31.9 -7.8 -3.1 0.4
H24 3.274 -1.682 -4.801 3.241 -1.683 -4.812 2.5 1.1 0.1 0.0
H25 0.571 -2.048 -4.234 0.586 -2.041 -4.283 -28.0 -18.3 -23.0 0.3

Sum of the work: 12.7 kcal/mol. Energy above the relaxed shape: 12.7 kcal/mol